# Conformers of C=C[C@@H]1CC[C@@](N)([Si](C)(C)C)CC[C@@H]1C(N)=O (calculated, gas phase, atoms numbered as in the SMILES, hydrogens last, ±0.004 eV)

| conformer | shape | energy above the lowest (eV) |
| --- | --- | --- |
| 1 | C1-C2-C3-C4 11°; C5-C6-N7-H26 175°; C5-C6-Si8-C9 -167°; C13-C14-C15-N16 156°; C14-C15-N16-H42 170°; hydrogen bond N7-H···O17 2.08 Å | 0.000 |
| 2 | C1-C2-C3-C4 -123°; C5-C6-N7-H26 -66°; C5-C6-Si8-C9 61°; C13-C14-C15-N16 86°; C14-C15-N16-H42 11° | 0.005 |
| 3 | C1-C2-C3-C4 14°; C5-C6-N7-H26 -59°; C5-C6-Si8-C9 -165°; C13-C14-C15-N16 99°; C14-C15-N16-H42 13° | 0.055 |
| 4 | C1-C2-C3-C4 -124°; C5-C6-N7-H26 -66°; C5-C6-Si8-C9 64°; C13-C14-C15-N16 133°; C14-C15-N16-H42 12° | 0.068 |
| 5 | C1-C2-C3-C4 130°; C5-C6-N7-H26 62°; C5-C6-Si8-C9 68°; C13-C14-C15-N16 -57°; C14-C15-N16-H42 11°; hydrogen bond N16-H···N7 2.01 Å | 0.069 |